Bond strengths of CC(C)C1C(=O)OCC1C1CC1, calculated (isolated molecules, 298.15 K, from a machine-learned potential, ±0.02 eV)

bond,radicals formed,bond dissociation enthalpy (eV)
C-C,C[CH]C + O=C1[CH]C(C2CC2)CO1,3.629
C-C,[CH3] + C[CH]C1C(=O)OCC1C1CC1,3.825
C-H,CC(C)[C]1C(=O)OCC1C1CC1 + [H],3.993
C-H,CC(C)C1[C](C2CC2)COC1=O + [H],4.152
C-H,C[C](C)C1C(=O)OCC1C1CC1 + [H],4.177
C-C,CC(C)C1[CH]COC1=O + [CH]1CC1,4.216
C-H,CC(C)C1C(=O)O[CH]C1C1CC1 + [H],4.221
C-H,[CH2]C(C)C1C(=O)OCC1C1CC1 + [H],4.399
C-H,CC(C)C1C(=O)OCC1[C]1CC1 + [H],4.647
C-H,CC(C)C1C(=O)OCC1C1[CH]C1 + [H],4.729